Bonds broken and formed (calculated, isolated molecules, 298.15 K, bond dissociation enthalpies in kJ/mol, ±2 kJ/mol)

C=NC(=O)CCN + O (water) -> NCCC(=O)N=CO + [H][H] (hydrogen)
Broken: C-H in C=NC(=O)CCN 410, O-H in O (water) 496
Formed: C-O in NCCC(=O)N=CO 474, H-H in [H][H] (hydrogen) 435
ΔH = 906 - 909 = -3 kJ/mol

C#Cc1ccncc1OC(C)=O + OO (hydrogen peroxide) -> C#CO (hydroxyacetylene) + CC(=O)Oc1cnccc1O
Broken: C-C in C#Cc1ccncc1OC(C)=O 583, O-O in OO (hydrogen peroxide) 210
Formed: C-O in C#CO (hydroxyacetylene) 512, C-O in CC(=O)Oc1cnccc1O 479
ΔH = 793 - 991 = -198 kJ/mol